Proton affinities (computed, isolated molecules, 298.15 K, ±0.5 kcal/mol)

OCCCCCCc1ccccc1

ion formed	atom	proton affinity (kcal/mol)
[OH2+]CCCCCCc1ccccc1	O	204.9

OOCCCCC(F)(F)F

ion formed	atom	proton affinity (kcal/mol)
O[OH+]CCCCC(F)(F)F	O	183.4
[OH2+]OCCCCC(F)(F)F	O	179.9

OOCCCCCc1ccccc1

ion formed	atom	proton affinity (kcal/mol)
O[OH+]CCCCCc1ccccc1	O	196.1
[OH2+]OCCCCCc1ccccc1	O	193.2

SCCCCBr

ion formed	atom	proton affinity (kcal/mol)
[SH2+]CCCCBr	S	193.6

SCCCCS

ion formed	atom	proton affinity (kcal/mol)
SCCCC[SH2+]	S	199.2

[N-]=[N+]=NC(=O)CCCCC=O

ion formed	atom	proton affinity (kcal/mol)
[N-]=[N+]=NC(=[OH+])CCCCC=O	O	213.2

BrCCCOc1ccccc1

ion formed	atom	proton affinity (kcal/mol)
BrCCC[OH+]c1ccccc1	O	197.7